Tautomeric equilibria (computed, isolated molecules, 298.15 K, machine-learned potential, ±2 kJ/mol)

tautomer A: tautomer B | ΔH (A to B) (kJ/mol) | ΔG (A to B) (kJ/mol)
CC(=O)OCC=CCN: C=C(O)OCC=CCN | 110.4 | 109.9
CC(=O)OCOC=COC(F)(F)F: C=C(O)OCOC=COC(F)(F)F | 114.3 | 118.2